**Tautomers (computed, gas phase, 298.15 K, machine-learned potential, ±0.4 kcal/mol)**

tautomer A,tautomer B,ΔH (A to B) (kcal/mol),ΔG (A to B) (kcal/mol),B at equilibrium (%)
CCC(=O)OCC#N,CC=C(O)OCC#N,26.0,25.8,<1
C=C(C)C(C=O)CN,C=C(C)C(=CO)CN,0.7,1.8,5
CCNOC(C)=O,C=C(O)ONCC,24.5,25.7,<1
O=C1C(O)CCC1CO,OCC1CC=C(O)C1O,9.4,10.0,<1
O=C1C(O)CCC1CO,O=C1CCC(CO)C1O,-0.5,-0.4,64
O=C1C(O)CCC1CO,OCC1=C(O)C(O)CC1,9.1,8.5,<1
O=C1C(O)CCC1CO,OCC1CCC(O)=C1O,7.5,7.3,<1
O=C(F)CB(O)O,OB(O)C=C(O)F,16.2,17.0,<1
CC(C[N+](=O)[O-])[N+](=O)[O-],CC(C[N+](=O)[O-])=[N+]([O-])O,10.1,9.6,<1
CC(C[N+](=O)[O-])[N+](=O)[O-],CC(C=[N+]([O-])O)[N+](=O)[O-],11.1,11.1,<1
CC(C[N+](=O)[O-])[N+](=O)[O-],CC(C=[N+]([O-])O)=[N+]([O-])O,22.0,21.7,<1
C[Si](C)(C)C=CO,C[Si](C)(C)CC=O,-8.5,-8.7,>99
CSC=C(C)CC(C)=O,C=C(O)CC(C)=CSC,11.5,12.4,<1
CSC=C(C)CC(C)=O,CSC=C(C)C=C(C)O,7.8,7.9,<1
NCc1cc(N)[nH]n1,N=c1cc(CN)[nH][nH]1,17.1,18.1,<1
NCc1cc(N)[nH]n1,N=C1CC(CN)=NN1,10.8,11.3,<1
NCc1cc(N)[nH]n1,NCC1=NN=C(N)C1,10.8,11.2,<1
NCc1cc(N)[nH]n1,NCc1cc(N)n[nH]1,-3.4,-2.7,>99
O=[N+]([O-])C=C(S)C1CC1,O=[N+]([O-])CC(=S)C1CC1,0.1,-0.3,64
O=[N+]([O-])C=C(S)C1CC1,[O-][N+](O)=C=C(S)C1CC1,38.9,37.2,<1
O=[N+]([O-])C=C(S)C1CC1,O=[N+]([O-])CC(S)=C1CC1,10.4,9.4,<1
O=[N+]([O-])C=C(S)C1CC1,[O-][N+](O)=CC(=S)C1CC1,5.7,5.6,<1
COCC1CCOC1=O,COCC1=C(O)OCC1,22.9,22.4,<1
CC(=O)NCC(C)Br,C=C(O)NCC(C)Br,25.3,26.2,<1
CC(=O)NCC(C)Br,CC(O)=NCC(C)Br,13.7,14.0,<1